A distorted molecule: calculated forces (eV/Å, ±0.009) and positions (Å); atoms in the order of the SMILES, hydrogens last

## C#CC/N=C/C#CC

Energy above the relaxed shape: 0.875 eV

15
forces, positions
C 0.017 -0.022 -0.019 -1.734 3.782 0.254
C -0.035 0.034 0.033 -1.189 2.974 -0.454
C -0.013 -0.029 -0.013 -0.546 1.982 -1.315
N 0.060 0.127 0.021 0.191 1.009 -0.517
C 0.014 -0.228 0.053 -0.205 -0.197 -0.624
C 3.341 -6.372 4.010 0.423 -1.260 0.094
C -5.720 10.735 -6.848 0.956 -2.294 0.737
C 1.996 -3.703 2.383 1.515 -3.310 1.402
H 0.001 0.001 -0.002 -2.208 4.494 0.883
H 0.006 0.004 0.003 -1.305 1.509 -1.950
H 0.012 0.003 -0.005 0.167 2.488 -1.965
H -0.009 -0.015 -0.002 -1.045 -0.476 -1.267
H 0.086 -0.215 0.110 1.039 -4.252 1.137
H 0.096 -0.155 0.171 1.412 -3.162 2.476
H 0.146 -0.165 0.105 2.576 -3.381 1.170